Torsional energies of FC(F)(F)c1ccn[nH]1 (computed, isolated molecules, the rest relaxed at each angle, atoms numbered as in the SMILES, hydrogens last, from a machine-learned potential, ±0.1 kcal/mol):

| F1-C2-C5-C6 angle (degrees) | torsional energy (kcal/mol) |
| --- | --- |
| 0 | 0.1 |
| 60 | 0.0 |
| 120 | 0.1 |
| 180 | 0.0 |
| 240 | 0.1 |
| 300 | 0.0 |